# Conformers, computed (gas phase, atoms numbered as in the SMILES, hydrogens last, from a machine-learned potential, ±0.004 eV)

## CP(C)/C=C(/OC(F)(F)F)C1CC1

conformer	shape	relative energy (eV)
1	C1-P2-C4-C5 -131°; C4-C5-O6-C7 -3°; C5-O6-C7-F8 -179°; C4-C5-C11-C12 145°	0.000
2	C1-P2-C4-C5 128°; C4-C5-O6-C7 58°; C5-O6-C7-F8 47°; C4-C5-C11-C12 -144°	0.027
3	C1-P2-C4-C5 -127°; C4-C5-O6-C7 -85°; C5-O6-C7-F8 -54°; C4-C5-C11-C12 -114°	0.155
4	C1-P2-C4-C5 126°; C4-C5-O6-C7 -3°; C5-O6-C7-F8 -60°; C4-C5-C11-C12 40°	0.166

## CP(C)/C=C(\Oc1ccccc1)C1CC1

conformer	shape	relative energy (eV)
1	C1-P2-C4-C5 64°; C4-C5-O6-C7 -130°; C5-O6-C7-C8 33°; C4-C5-C13-C14 -7°	0.000
2	C1-P2-C4-C5 -76°; C4-C5-O6-C7 -126°; C5-O6-C7-C8 49°; C4-C5-C13-C14 10°	0.000
3	C1-P2-C4-C5 -76°; C4-C5-O6-C7 -129°; C5-O6-C7-C8 33°; C4-C5-C13-C14 -13°	0.003
4	C1-P2-C4-C5 74°; C4-C5-O6-C7 121°; C5-O6-C7-C8 160°; C4-C5-C13-C14 -20°	0.014

## CP(C)/C=C(/c1ccncc1)C1CC1

conformer	shape	relative energy (eV)
1	C1-P2-C4-C5 161°; C4-C5-C6-C7 -29°; C4-C5-C12-C13 125°	0.000
2	C1-P2-C4-C5 77°; C4-C5-C6-C7 -121°; C4-C5-C12-C13 175°	0.026
3	C1-P2-C4-C5 -116°; C4-C5-C6-C7 -31°; C4-C5-C12-C13 130°	0.039

## CP(C)/C=C(\c1ccncc1)C1CC1

conformer	shape	relative energy (eV)
1	C1-P2-C4-C5 152°; C4-C5-C6-C7 -97°; C4-C5-C12-C13 148°	0.000
2	C1-P2-C4-C5 -56°; C4-C5-C6-C7 -46°; C4-C5-C12-C13 -15°	0.004
3	C1-P2-C4-C5 60°; C4-C5-C6-C7 -127°; C4-C5-C12-C13 -101°	0.032
4	C1-P2-C4-C5 -98°; C4-C5-C6-C7 -91°; C4-C5-C12-C13 -16°	0.069
5	C1-P2-C4-C5 -101°; C4-C5-C6-C7 -112°; C4-C5-C12-C13 16°	0.171

## CS(=O)(=O)/C(=C/C#N)C1CC1

conformer	shape	relative energy (eV)
1	C1-S2-C5-C6 115°; S2-C5-C9-C10 89°	0.000
2	C1-S2-C5-C6 -110°; S2-C5-C9-C10 -136°	0.015
3	C1-S2-C5-C6 -126°; S2-C5-C9-C10 56°	0.018

## CS(=O)(=O)/C(=C\C#N)C1CC1

conformer	shape	relative energy (eV)
1	C1-S2-C5-C6 -58°; S2-C5-C9-C10 158°	0.000
2	C1-S2-C5-C6 -70°; S2-C5-C9-C10 -34°	0.029
3	C1-S2-C5-C6 130°; S2-C5-C9-C10 -70°	0.078